Bond strengths of CC(C)(C)c1cnc(O)cn1 (computed, gas phase, 298.15 K, ±2 kJ/mol)

| bond | radicals formed | bond dissociation enthalpy (kJ/mol) |
| --- | --- | --- |
| C-C | [CH3] + C[C](C)c1cnc(O)cn1 | 318.5 |
| C-C | C[C](C)C + Oc1cn[c]cn1 | 410.9 |
| C-O | CC(C)(C)c1cn[c]cn1 + [OH] | 476.7 |
| C-H | [CH2]C(C)(C)c1cnc(O)cn1 + [H] | 428.8 |
| C-H | CC(C)(C)c1[c]nc(O)cn1 + [H] | 449.5 |
| O-H | CC(C)(C)c1cnc([O])cn1 + [H] | 395.7 |
| C-H | CC(C)(C)c1cnc(O)[c]n1 + [H] | 448.2 |